Reaction thermochemistry (calculated, gas phase, 298.15 K, ±0.03 eV)

reaction: type, reaction enthalpy (eV)
- Cc1cocc1C(C)C + nitric acid (O[N+](=O)[O-]) -> Cc1coc([N+](=O)[O-])c1C(C)C + water (O): nitration of the aromatic ring with nitric acid, -1.150
- Cc1cocc1C(C)C + nitric acid (O[N+](=O)[O-]) -> Cc1c(C(C)C)coc1[N+](=O)[O-] + water (O): nitration of the aromatic ring with nitric acid, -1.224
- Cc1cocc1C(C)C + chlorine (ClCl) -> Cc1coc(Cl)c1C(C)C + hydrogen chloride (Cl): chlorination of the aromatic ring, -1.204
- Cc1cocc1C(C)C + chlorine (ClCl) -> Cc1cocc1C(C)CCl + hydrogen chloride (Cl): chlorination of a saturated carbon, -1.297
- Cc1cocc1C(C)C + chlorine (ClCl) -> Cc1c(C(C)C)coc1Cl + hydrogen chloride (Cl): chlorination of the aromatic ring, -1.207
- Cc1cocc1C(C)C + methane (C) -> ethane (CC) + CCc1cocc1C: exchange of groups with methane, 0.142
- Cc1cocc1C(C)C + chlorine (ClCl) -> CC(C)c1cocc1CCl + hydrogen chloride (Cl): chlorination of a saturated carbon, -1.206
- Cc1cocc1C(N)=O + methane (C) -> Cc1cocc1C + formamide (NC=O): exchange of groups with methane, 0.358
- Cc1cocc1C(N)=O + nitric acid (O[N+](=O)[O-]) -> Cc1c(C(N)=O)coc1[N+](=O)[O-] + water (O): nitration of the aromatic ring with nitric acid, -1.065
- Cc1cocc1C(N)=O + chlorine (ClCl) -> NC(=O)c1cocc1CCl + hydrogen chloride (Cl): chlorination of a saturated carbon, -1.199
- Cc1cocc1C(N)=O + chlorine (ClCl) -> Cc1c(C(N)=O)coc1Cl + hydrogen chloride (Cl): chlorination of the aromatic ring, -1.166
- Cc1cocc1C(N)=O + water (O) -> Cc1cocc1C(=O)O + ammonia (N): hydrolysis of the C(=O)-N bond, -0.023
- Cc1cocc1C(N)=O + nitric acid (O[N+](=O)[O-]) -> Cc1coc([N+](=O)[O-])c1C(N)=O + water (O): nitration of the aromatic ring with nitric acid, -1.059
- Cc1cocc1C(N)=O + chlorine (ClCl) -> Cc1coc(Cl)c1C(N)=O + hydrogen chloride (Cl): chlorination of the aromatic ring, -1.188
- Cc1cocc1C1CC1 + nitric acid (O[N+](=O)[O-]) -> Cc1coc([N+](=O)[O-])c1C1CC1 + water (O): nitration of the aromatic ring with nitric acid, -1.105
- Cc1cocc1C1CC1 + chlorine (ClCl) -> Cc1cocc1C1CC1Cl + hydrogen chloride (Cl): chlorination of a saturated carbon, -1.239
- Cc1cocc1C1CC1 + chlorine (ClCl) -> Cc1cocc1C1(Cl)CC1 + hydrogen chloride (Cl): chlorination of a saturated carbon, -1.270
- Cc1cocc1C1CC1 + chlorine (ClCl) -> Cc1coc(Cl)c1C1CC1 + hydrogen chloride (Cl): chlorination of the aromatic ring, -1.183
- Cc1cocc1C1CC1 + hydrogen ([H][H]) -> CCCc1cocc1C: opening of the three-membered ring with hydrogen, -1.560
- Cc1cocc1C1CC1 + hydrogen ([H][H]) -> Cc1cocc1C(C)C: opening of the three-membered ring with hydrogen, -1.572
- Cc1cocc1C1CC1 + chlorine (ClCl) -> Cc1c(C2CC2)coc1Cl + hydrogen chloride (Cl): chlorination of the aromatic ring, -1.203
- Cc1cocc1C1CC1 + nitric acid (O[N+](=O)[O-]) -> Cc1c(C2CC2)coc1[N+](=O)[O-] + water (O): nitration of the aromatic ring with nitric acid, -1.177